**Electron affinities of radicals (computed, isolated molecules, 298.15 K, ±0.5 kcal/mol)**

radical	anion	electron affinity (kcal/mol)
[O]C(=O)c1nnsn1	O=C([O-])c1nnsn1	95.1